**Bond lengths and angles, calculated (gas phase, atoms numbered as in the SMILES, hydrogens last)**

**C#Cn1nnc2nc3c(nc21)CCC3**

bond: length (Å)
C1#C2: 1.201
C2-N3: 1.348
N3:N4: 1.388
N4:N5: 1.283
N5:C6: 1.375
C6:N7: 1.341
N7:C8: 1.319
C8:C9: 1.428
C9:N10: 1.322
N10:C11: 1.335
C9-C12: 1.499
C12-C13: 1.540
C13-C14: 1.540
C11:N3: 1.363
C11:C6: 1.394
C14-C8: 1.501
C1-H15: 1.061
C12-H16: 1.087
C12-H17: 1.093
C13-H18: 1.090
C13-H19: 1.087
C14-H20: 1.087
C14-H21: 1.093

angle: value (degrees)
C1-C2-N3: 179.3
C2-N3-N4: 121.6
C2-N3-C11: 129.3
N4-N3-C11: 109.1
N3-N4-N5: 109.1
N4-N5-C6: 108.6
N5-C6-N7: 127.8
N5-C6-C11: 109.0
N7-C6-C11: 123.2
C6-N7-C8: 111.7
N7-C8-C9: 124.3
N7-C8-C14: 125.9
C9-C8-C14: 109.8
C8-C9-N10: 124.3

**Cc1cc(CN)nc(Br)n1**

bond: length (Å)
C1-C2: 1.495
C2:C3: 1.391
C3:C4: 1.387
C4-C5: 1.504
C5-N6: 1.456
C4:N7: 1.340
N7:C8: 1.321
C8-Br9: 1.892
C8:N10: 1.321
N10:C2: 1.341
C1-H11: 1.088
C1-H12: 1.089
C1-H13: 1.087
C3-H14: 1.079
C5-H15: 1.093
C5-H16: 1.091
N6-H17: 1.011
N6-H18: 1.009

angle: value (degrees)
C1-C2-C3: 122.4
C1-C2-N10: 116.4
C3-C2-N10: 121.2
C2-C3-C4: 117.6
C3-C4-C5: 123.2
C3-C4-N7: 121.6
C5-C4-N7: 115.2
C4-C5-N6: 112.3
C4-N7-C8: 115.3
N7-C8-Br9: 115.5
N7-C8-N10: 128.9
Br9-C8-N10: 115.6
C8-N10-C2: 115.5

**CS(=O)(=O)c1cccc(C(=O)OCC2CC2)c1**

bond: length (Å)
C1-S2: 1.767
S2=O3: 1.433
S2=O4: 1.433
S2-C5: 1.767
C5:C6: 1.391
C6:C7: 1.391
C7:C8: 1.389
C8:C9: 1.395
C9-C10: 1.490
C10=O11: 1.207
C10-O12: 1.338
O12-C13: 1.446
C13-C14: 1.493
C14-C15: 1.504
C15-C16: 1.502
C9:C17: 1.392
C17:C5: 1.390
C16-C14: 1.502
C1-H18: 1.088
C1-H19: 1.086
C1-H20: 1.086
C6-H21: 1.081
C7-H22: 1.080
C8-H23: 1.080
C13-H24: 1.088
C13-H25: 1.087
C14-H26: 1.081
C15-H27: 1.080
C15-H28: 1.078
C16-H29: 1.079
C16-H30: 1.079
C17-H31: 1.080

angle: value (degrees)
C1-S2-O3: 107.6
C1-S2-O4: 107.8
C1-S2-C5: 103.3
O3-S2-O4: 120.8
O3-S2-C5: 108.0
O4-S2-C5: 107.9
S2-C5-C6: 119.4
S2-C5-C17: 119.0
C6-C5-C17: 121.6
C5-C6-C7: 119.1
C6-C7-C8: 120.0
C7-C8-C9: 120.4
C8-C9-C10: 118.0
C8-C9-C17: 120.1

**C[S@@](=O)[C@@H](N)C(=O)NCc1ccccc1**

bond: length (Å)
C1-S2: 1.790
S2=O3: 1.496
S2-C4: 1.847
C4-N5: 1.433
C4-C6: 1.535
C6=O7: 1.222
C6-N8: 1.344
N8-C9: 1.457
C9-C10: 1.507
C10:C11: 1.394
C11:C12: 1.390
C12:C13: 1.391
C13:C14: 1.391
C14:C15: 1.391
C15:C10: 1.394
C1-H16: 1.086
C1-H17: 1.087
C1-H18: 1.089
C4-H19: 1.093
N5-H20: 1.008
N5-H21: 1.015
N8-H22: 1.015
C9-H23: 1.087
C9-H24: 1.089
C11-H25: 1.083
C12-H26: 1.081
C13-H27: 1.081
C14-H28: 1.081
C15-H29: 1.081

angle: value (degrees)
C1-S2-O3: 105.7
C1-S2-C4: 95.8
O3-S2-C4: 105.7
S2-C4-N5: 109.2
S2-C4-C6: 108.6
N5-C4-C6: 111.1
C4-C6-O7: 120.0
C4-C6-N8: 115.3
O7-C6-N8: 124.8
C6-N8-C9: 120.5
N8-C9-C10: 112.5
C9-C10-C11: 120.3
C9-C10-C15: 120.4
C11-C10-C15: 119.2